Computed positions (Å) and forces (eV/Å, ±0.009), distorted molecules. Atoms in the order of the SMILES, hydrogens last

**CC(=O)NCC(=O)/C=C/C(C)(C)C**

Energy above the relaxed shape: 3.288 eV

atom x y z Fx Fy Fz
C1 4.351 -0.108 3.533 -8.174 -10.745 1.056
C2 3.490 -0.202 2.261 5.410 0.495 -0.009
O3 4.047 -0.295 1.186 0.957 -0.368 -1.426
N4 2.238 -0.113 2.329 -7.960 1.191 3.193
C5 1.354 -0.086 1.153 -0.984 3.000 1.673
C6 -0.174 0.115 1.521 2.536 0.453 5.230
O7 -0.360 0.259 2.806 -0.460 -0.475 -4.990
C8 -1.180 0.172 0.462 -0.259 -0.080 4.330
C9 -0.870 0.013 -0.775 0.240 -0.311 -4.102
C10 -1.915 0.018 -1.913 1.949 2.764 0.500
C11 -1.470 1.156 -2.909 -2.713 2.173 6.376
C12 -1.731 -1.197 -2.699 -3.364 -4.089 1.125
C13 -3.310 0.259 -1.349 1.497 -1.135 -1.626
H14 4.967 0.556 3.506 7.110 7.524 -0.496
H15 4.850 -1.210 3.612 -0.938 2.778 -0.059
H16 3.640 -0.020 4.399 0.992 0.029 -0.462
H17 1.724 0.095 3.268 1.209 -0.610 -2.497
H18 1.613 0.747 0.481 0.206 -0.284 0.203
H19 1.460 -0.954 0.653 0.428 -2.877 -1.897
H20 -2.172 0.235 0.886 -0.212 0.215 -0.388
H21 0.182 -0.120 -1.096 -0.704 0.103 0.240
H22 -2.138 1.254 -3.645 -2.180 -0.030 -3.196
H23 -1.550 2.159 -2.344 0.143 -1.272 -0.686
H24 -0.517 1.088 -3.149 4.227 -0.671 -1.600
H25 -2.073 -2.094 -2.042 0.921 1.064 -0.841
H26 -0.768 -1.398 -3.044 1.609 -0.052 -0.422
H27 -2.440 -1.338 -3.527 0.237 0.675 -0.090
H28 -3.436 1.150 -0.836 0.119 1.754 0.975
H29 -3.554 -0.548 -0.728 -0.610 -1.169 0.938
H30 -3.950 0.270 -2.180 -1.229 -0.051 -1.050

**NCC[C@H](O)[C@H](O)c1ccc(Cl)cc1**

Energy above the relaxed shape: 6.290 eV

atom x y z Fx Fy Fz
N1 -0.458 1.433 3.470 -3.429 -0.335 1.553
C2 0.310 0.282 2.756 -3.574 0.976 9.234
C3 -0.109 0.097 1.525 -7.703 -0.783 -10.282
C4 -0.031 1.352 0.353 -0.109 -3.815 5.069
O5 -0.640 2.377 0.938 -2.403 4.493 3.535
C6 -0.638 1.084 -0.960 0.165 -4.304 0.416
O7 -2.010 0.947 -0.931 0.377 -2.337 -2.200
C8 -0.005 -0.254 -1.513 1.488 6.751 0.347
C9 -0.707 -1.317 -1.798 -7.886 0.305 3.665
C10 -0.230 -2.425 -2.239 0.269 -7.041 -3.012
C11 1.032 -2.476 -2.684 4.889 1.443 -0.142
Cl12 1.892 -3.860 -3.418 -1.082 0.591 0.504
C13 1.881 -1.331 -2.473 0.899 0.703 -1.040
C14 1.319 -0.105 -1.910 -2.445 -9.445 -1.480
H15 -1.567 1.009 3.653 4.189 1.741 -0.254
H16 -0.035 1.831 4.409 -1.142 -1.717 -2.410
H17 0.189 -0.563 3.462 0.817 0.053 -0.740
H18 1.161 0.711 2.698 6.716 2.005 0.448
H19 0.242 -0.806 1.113 0.906 -1.073 -0.659
H20 -1.308 -0.113 1.434 2.356 0.356 0.595
H21 0.991 1.460 0.287 2.618 0.629 -0.732
H22 -0.702 2.537 2.081 1.008 -2.135 -3.856
H23 -0.352 1.898 -1.508 0.710 2.037 -2.140
H24 -2.289 1.546 -0.318 -1.463 2.613 2.628
H25 -1.837 -1.457 -1.416 2.545 1.118 -0.932
H26 -0.817 -3.363 -2.399 0.184 1.110 0.349
H27 2.974 -1.402 -2.918 -2.409 0.354 1.155
H28 1.820 0.702 -1.907 3.512 5.709 0.377

**COC(=O)C[C@H](C)OC(=O)CBr**

Energy above the relaxed shape: 3.609 eV

atom x y z Fx Fy Fz
C1 -3.736 -0.840 0.776 -0.354 0.819 -5.050
O2 -2.719 0.125 0.751 -1.894 2.020 0.146
C3 -1.462 -0.170 0.918 -0.736 2.953 -1.094
O4 -1.089 -1.264 0.999 1.662 -4.605 0.759
C5 -0.555 1.021 0.845 1.405 -2.110 1.288
C6 0.851 0.425 0.504 1.602 6.979 13.403
C7 1.906 1.738 0.705 -0.601 -1.277 2.757
O8 0.875 0.092 -0.639 1.526 -6.614 -13.068
C9 1.859 -0.935 -1.073 1.014 3.449 2.765
O10 2.761 -1.274 -0.338 -1.854 0.085 -0.949
C11 1.723 -1.193 -2.498 0.559 -3.452 -1.248
Br12 2.591 0.141 -3.748 -0.964 -0.938 1.226
H13 -3.768 -1.434 1.561 -0.107 -1.964 4.400
H14 -3.606 -1.607 -0.022 0.199 0.754 -0.022
H15 -4.674 -0.321 0.542 0.417 -0.140 0.493
H16 -0.849 1.781 0.197 -0.581 0.868 -1.612
H17 -0.550 1.512 1.796 0.208 0.054 0.863
H18 1.191 -0.316 1.309 -0.648 0.681 -1.189
H19 2.941 1.446 0.660 0.386 -0.353 -1.090
H20 1.634 2.565 0.098 -0.088 0.447 -1.022
H21 1.968 2.172 1.753 -0.918 -0.662 -0.781
H22 2.404 -2.200 -2.577 -1.901 2.431 -0.442
H23 0.616 -1.407 -2.675 1.668 0.573 -0.535

**COC(=O)/C=C\NC(C)=O**

Energy above the relaxed shape: 0.155 eV

atom x y z Fx Fy Fz
C1 -0.205 -3.629 -1.154 0.010 0.018 0.008
O2 -0.539 -2.907 0.036 -0.001 -0.012 0.010
C3 -0.282 -1.593 -0.015 -0.007 -0.015 -0.012
O4 0.199 -1.058 -0.999 0.005 0.012 -0.003
C5 -0.647 -0.917 1.223 0.009 0.035 0.005
C6 -0.477 0.410 1.386 -0.013 -0.036 0.001
N7 0.044 1.245 0.435 0.001 0.020 -0.005
C8 0.185 2.604 0.648 0.044 -0.130 -0.086
C9 0.814 3.346 -0.499 0.886 -3.540 -0.243
O10 -0.153 3.133 1.684 -0.012 0.047 0.039
H11 -0.777 -3.252 -1.997 -0.003 0.004 -0.009
H12 0.855 -3.531 -1.371 -0.008 -0.004 0.003
H13 -0.462 -4.661 -0.946 0.001 -0.009 0.001
H14 -1.066 -1.505 2.022 0.000 -0.007 0.007
H15 -0.751 0.909 2.304 -0.003 -0.002 0.006
H16 0.314 0.818 -0.441 0.001 0.005 0.010
H17 0.575 4.311 -0.431 -0.928 3.739 0.267
H18 0.495 2.947 -1.460 0.019 -0.055 0.007
H19 1.898 3.247 -0.433 -0.001 -0.071 -0.003

**OCC/N=C/C=C\S**

Energy above the relaxed shape: 4.711 eV

atom x y z Fx Fy Fz
O1 -0.312 0.839 2.628 0.051 -1.233 -2.977
C2 0.054 1.832 1.621 -5.302 -2.007 -1.437
C3 0.994 1.492 0.555 -4.397 -3.008 -6.051
N4 0.138 0.332 -0.316 2.843 -4.060 0.825
C5 0.746 -0.995 -0.374 -3.851 7.053 0.284
C6 0.021 -1.977 -1.084 6.204 -2.356 0.393
C7 -0.972 -1.936 -1.943 -2.582 2.190 1.412
S8 -2.359 -0.843 -1.906 2.295 1.308 0.165
H9 -0.662 0.113 2.027 0.442 0.897 1.474
H10 0.635 2.419 2.129 2.042 4.683 3.400
H11 -1.003 2.231 1.153 2.924 -0.362 1.153
H12 0.764 2.184 -0.447 2.126 -0.893 3.104
H13 1.792 0.829 0.796 1.594 0.928 0.239
H14 1.666 -1.143 0.133 0.713 -0.442 0.324
H15 0.785 -2.932 -1.157 -2.441 1.818 0.121
H16 -1.248 -2.888 -2.044 -1.379 -3.639 -2.046
H17 -1.455 0.155 -1.350 -1.286 -0.876 -0.380

**CS[C@H]1C=C(c2ccccc2)C1**

Energy above the relaxed shape: 0.551 eV

atom x y z Fx Fy Fz
C1 2.429 2.188 -1.394 0.019 0.019 0.015
S2 1.345 2.367 -2.819 -0.007 0.002 0.012
C3 0.013 1.239 -2.367 -0.011 0.006 -0.022
C4 0.371 -0.119 -1.817 0.027 -0.022 -0.028
C5 -0.294 0.070 -0.660 -0.008 -0.001 0.024
C6 -0.550 -0.738 0.525 0.138 -0.021 -0.235
C7 -0.031 -2.032 0.643 2.013 -1.411 -2.721
C8 -0.281 -2.789 1.777 0.157 -0.161 -0.154
C9 -1.053 -2.266 2.812 -0.038 0.062 -0.002
C10 -1.573 -0.982 2.706 0.019 0.014 -0.027
C11 -1.321 -0.221 1.568 0.003 -0.078 0.055
C12 -0.744 1.473 -1.020 -0.022 0.014 0.011
H13 3.245 2.893 -1.540 -0.011 -0.016 -0.004
H14 2.833 1.181 -1.329 -0.006 0.005 0.001
H15 1.915 2.438 -0.468 0.005 -0.004 -0.014
H16 -0.643 1.224 -3.239 0.007 0.004 0.013
H17 0.948 -0.933 -2.233 -0.007 0.013 0.003
H18 0.685 -2.523 -0.322 -2.292 1.582 3.090
H19 0.125 -3.787 1.858 -0.007 0.001 0.009
H20 -1.249 -2.859 3.695 0.016 -0.004 -0.015
H21 -2.172 -0.571 3.506 -0.013 0.006 0.011
H22 -1.725 0.780 1.485 0.010 -0.002 -0.018
H23 -1.821 1.616 -1.121 0.007 0.003 0.004
H24 -0.330 2.275 -0.408 -0.004 -0.009 -0.008

**CC(=O)CCC(O)(O)S**

Energy above the relaxed shape: 1.927 eV

atom x y z Fx Fy Fz
C1 -0.321 2.570 1.114 7.253 5.081 1.230
C2 0.368 1.370 0.778 -1.198 -3.149 -0.821
O3 1.539 1.042 0.805 -0.189 0.960 0.261
C4 -0.729 0.410 0.381 0.286 -1.145 -0.345
C5 -0.311 -1.052 0.357 -0.149 -0.072 -0.104
C6 0.354 -1.498 -0.938 -0.045 -0.070 0.036
O7 0.792 -2.803 -0.700 -0.003 0.022 0.000
O8 1.390 -0.666 -1.346 0.041 0.038 0.030
S9 -0.788 -1.446 -2.381 -0.003 -0.003 0.001
H10 -0.613 2.730 2.086 -1.390 -0.298 2.002
H11 -0.735 3.161 0.389 -1.807 0.643 -1.888
H12 0.807 3.403 1.256 -2.865 -1.900 -0.302
H13 -1.562 0.561 1.071 0.041 -0.042 -0.008
H14 -1.101 0.721 -0.599 -0.009 0.007 -0.026
H15 -1.175 -1.692 0.520 0.013 -0.042 -0.001
H16 0.399 -1.253 1.161 0.014 0.004 0.010
H17 1.253 -3.090 -1.494 0.014 -0.012 -0.021
H18 1.749 -0.227 -0.558 -0.011 -0.031 -0.051
H19 -1.574 -2.434 -1.938 0.006 0.010 -0.002

**CC(=O)OOC(=O)CN(C)C**

Energy above the relaxed shape: 1.140 eV

atom x y z Fx Fy Fz
C1 -0.702 -3.528 -1.413 2.243 3.785 -3.845
C2 -0.225 -2.234 -0.684 0.179 -4.069 -3.541
O3 -0.713 -1.793 0.253 -2.082 2.107 3.866
O4 0.878 -1.790 -1.296 0.659 1.810 -0.095
O5 1.241 -0.541 -0.585 3.163 -2.790 1.483
C6 0.583 0.512 -0.928 -3.469 -0.835 -3.318
O7 -0.281 0.423 -1.780 0.142 1.064 0.496
C8 1.015 1.688 -0.187 1.492 1.040 -0.491
N9 0.353 1.997 1.012 -2.293 0.638 -0.261
C10 -1.102 2.221 0.738 1.225 -1.930 0.239
C11 0.551 0.983 2.006 0.194 2.756 2.412
H12 -1.615 -3.257 -1.978 0.560 -0.208 0.299
H13 -0.897 -4.218 -0.721 -0.678 -2.784 2.577
H14 0.134 -3.819 -2.151 -1.530 0.097 1.145
H15 0.962 2.480 -0.906 -0.336 0.702 -0.264
H16 2.058 1.574 0.008 0.897 -0.142 0.335
H17 -1.613 1.264 0.482 0.236 0.625 -0.169
H18 -1.206 2.952 -0.013 -0.140 0.617 -1.057
H19 -1.553 2.585 1.609 -0.571 0.556 1.406
H20 1.620 0.952 2.171 0.226 -0.335 0.324
H21 0.053 1.403 2.943 0.714 -0.860 -0.959
H22 0.176 0.038 1.799 -0.830 -1.846 -0.582